Computed conformers (gas phase, atoms numbered as in the SMILES, hydrogens last, ±0.4 kJ/mol):

COC(=O)[C@@H]1OCC[C@@H](C(=O)[C@@H]2C[C@H]3C[C@H](P(C)C)[C@@H]3CN2)S1

conformer,shape,ΔE (kJ/mol)
1,C1-O2-C3-O4 0°; O2-C3-C5-O6 34°; C8-C9-C10-O11 30°; C9-C10-C12-C13 88°; C15-C16-P17-C18 179°,0.00
2,C1-O2-C3-O4 0°; O2-C3-C5-O6 47°; C8-C9-C10-O11 9°; C9-C10-C12-C13 170°; C15-C16-P17-C18 81°,5.23
3,C1-O2-C3-O4 4°; O2-C3-C5-O6 -142°; C8-C9-C10-O11 -87°; C9-C10-C12-C13 -60°; C15-C16-P17-C18 179°,5.43
4,C1-O2-C3-O4 0°; O2-C3-C5-O6 7°; C8-C9-C10-O11 42°; C9-C10-C12-C13 -47°; C15-C16-P17-C18 178°,5.97
5,C1-O2-C3-O4 3°; O2-C3-C5-O6 -147°; C8-C9-C10-O11 20°; C9-C10-C12-C13 -147°; C15-C16-P17-C18 178°,8.72

COC(=O)[C@@H]1OCC[C@@H](O)[C@@]1(C=O)S[C@@H](C)Oc1ncccn1

conformer,shape,ΔE (kJ/mol)
1,C1-O2-C3-O4 4°; O2-C3-C5-O6 -137°; C8-C9-O10-H33 165°; C9-C11-C12-O13 17°; C9-C11-S14-C15 -66°; C3 on C5 equatorial; O10 on C9 axial; C12 on C11 axial; S14 on C11 equatorial,0.00
2,C1-O2-C3-O4 3°; O2-C3-C5-O6 -135°; C8-C9-O10-H33 -170°; C9-C11-C12-O13 28°; C9-C11-S14-C15 80°; C3 on C5 equatorial; O10 on C9 axial; C12 on C11 axial; S14 on C11 equatorial,5.10
3,C1-O2-C3-O4 1°; O2-C3-C5-O6 40°; C8-C9-O10-H33 -173°; C9-C11-C12-O13 18°; C9-C11-S14-C15 84°; C3 on C5 equatorial; O10 on C9 axial; C12 on C11 axial; S14 on C11 equatorial,5.11
4,C1-O2-C3-O4 4°; O2-C3-C5-O6 -140°; C8-C9-O10-H33 -169°; C9-C11-C12-O13 55°; C9-C11-S14-C15 -130°; C3 on C5 equatorial; O10 on C9 axial; C12 on C11 axial; S14 on C11 equatorial,5.37
5,C1-O2-C3-O4 7°; O2-C3-C5-O6 -146°; C8-C9-O10-H33 50°; C9-C11-C12-O13 -13°; C9-C11-S14-C15 -99°; C3 on C5 axial; O10 on C9 equatorial; C12 on C11 equatorial; S14 on C11 axial,26.04

COC(=O)[C@@H]1OCC[C@@H](O)[C@@]1(C=O)S[C@H](C)Oc1ncccn1

conformer,shape,ΔE (kJ/mol)
1,C1-O2-C3-O4 3°; O2-C3-C5-O6 -139°; C8-C9-O10-H33 -165°; C9-C11-C12-O13 25°; C9-C11-S14-C15 -51°; C3 on C5 equatorial; O10 on C9 axial; C12 on C11 axial; S14 on C11 equatorial,0.00
2,C1-O2-C3-O4 1°; O2-C3-C5-O6 36°; C8-C9-O10-H33 -170°; C9-C11-C12-O13 19°; C9-C11-S14-C15 -47°; C3 on C5 equatorial; O10 on C9 axial; C12 on C11 axial; S14 on C11 equatorial; hydrogen bond O10-H···N23 1.89 Å,5.51
3,C1-O2-C3-O4 1°; O2-C3-C5-O6 35°; C8-C9-O10-H33 -138°; C9-C11-C12-O13 26°; C9-C11-S14-C15 -50°; C3 on C5 equatorial; O10 on C9 axial; C12 on C11 axial; S14 on C11 equatorial; hydrogen bond O10-H···N23 2.05 Å,12.50
4,C1-O2-C3-O4 2°; O2-C3-C5-O6 -179°; C8-C9-O10-H33 -176°; C9-C11-C12-O13 12°; C9-C11-S14-C15 -97°; C3 on C5 axial; O10 on C9 equatorial; C12 on C11 equatorial; S14 on C11 axial; hydrogen bond O10-H···O13 2.08 Å,26.98
5,C1-O2-C3-O4 2°; O2-C3-C5-O6 -119°; C8-C9-O10-H33 -161°; C9-C11-C12-O13 71°; C9-C11-S14-C15 58°; C3 on C5 equatorial; O10 on C9 axial; C12 on C11 axial; S14 on C11 equatorial,29.75